## Calculated electron affinities of radicals (gas phase, 298.15 K, ±0.02 eV)

radical: anion; electron affinity (eV)
CC(C)(C)CC=N[CH]C(=O)O: CC(C)(C)CC=N[CH-]C(=O)O; 2.021
CC(C)(C)CC=NCC([O])=O: CC(C)(C)CC=NCC(=O)[O-]; 3.716
CC(C)(C)CC=N[CH]C(N)=O: CC(C)(C)CC=N[CH-]C(N)=O; 1.678
CC(C)(C)CC=NCC([NH])=O: CC(C)(C)CC=NCC([NH-])=O; 3.164
CC(C)(C)CC=NCC[O]: CC(C)(C)CC=NCC[O-]; 2.267